Reaction thermochemistry (computed, isolated molecules, 298.15 K, ±0.7 kcal/mol)

| reaction | reaction enthalpy (kcal/mol) |
| --- | --- |
| N#Cc1ccccc1C=O + nitric acid, O[N+](=O)[O-] ⇌ N#Cc1ccc([N+](=O)[O-])cc1C=O + water, O | -26.5 |
| O=C(O)C1CCCCC1[N+](=O)[O-] + chlorine, ClCl ⇌ O=C(O)C1CCCCC1(Cl)[N+](=O)[O-] + hydrogen chloride, Cl | -23.5 |
| C=CC=CC(=O)P(C)C + bromine, BrBr ⇌ CP(C)C(=O)C=CC(Br)CBr | -24.9 |
| C=Cc1cccc(NC(=O)CC(N)=O)c1 + hydrogen bromide, Br ⇌ CC(Br)c1cccc(NC(=O)CC(N)=O)c1 | -16.3 |
| COc1ccc(NC(=O)NC2CO2)cc1 + chlorine, ClCl ⇌ COc1ccc(NC(=O)NC2CO2)c(Cl)c1 + hydrogen chloride, Cl | -29.7 |
| N#CC1CCCN1 + chlorine, ClCl ⇌ N#CC1(Cl)CCCN1 + hydrogen chloride, Cl | -30.8 |
| CC(=O)c1c(C(=O)O)[nH]c(CCO)c1C=O + chlorine, ClCl ⇌ CC(=O)c1c(C(=O)O)[nH]c(C(Cl)CO)c1C=O + hydrogen chloride, Cl | -25.1 |
| C=CCCC(C)Br ⇌ C=CCC=CC + hydrogen bromide, Br | 18.3 |
| CC(OS(C)(=O)=O)S(C)(=O)=O + water, O ⇌ CC(O)S(C)(=O)=O + CS(=O)(=O)O | 0.6 |
| C=C(c1ccc(OC)cc1)C1CC1 + chlorine, ClCl ⇌ C=C(c1ccc(OC)c(Cl)c1)C1CC1 + hydrogen chloride, Cl | -27.8 |
| CC(=O)CC(=O)NCO + methane, C ⇌ acetaldehyde, CC=O + CCC(=O)NCO | 10.0 |
| COC(=O)c1cocc1Br + methane, C ⇌ methyl formate, COC=O + Cc1cocc1Br | 6.3 |